Reaction enthalpies from bond strengths (computed, isolated molecules, 298.15 K, bond dissociation enthalpies in kJ/mol, ±2 kJ/mol)

O=C(OCCO)C(O)CO + O -> O=C(OCCO)C(O)C(O)O + [H][H]
Broken: C-H in O=C(OCCO)C(O)CO 401, O-H in O 496
Formed: C-O in O=C(OCCO)C(O)C(O)O 408, H-H in [H][H] 435
ΔH = 897 - 843 = 54 kJ/mol